Calculated reaction enthalpies from bond strengths (isolated molecules, 298.15 K, bond dissociation enthalpies in kJ/mol, machine-learned potential, ±2 kJ/mol):

CC(CN)CN(C)C + BrBr -> NCBr + CC(Br)CN(C)C: ΔH -48.8 kJ/mol
  broken: C-C in CC(CN)CN(C)C 339.8, Br-Br in BrBr 192.5
  formed: C-Br in NCBr 285.1, C-Br in CC(Br)CN(C)C 296.0

OCc1cnccc1O + CCl -> C + OCc1c(O)ccnc1Cl: ΔH -27.4 kJ/mol
  broken: H-C in OCc1cnccc1O 443.0, C-Cl in CCl 349.7
  formed: H-C in C 438.0, C-Cl in OCc1c(O)ccnc1Cl 382.1

C#CCCCC#N + OO -> C#CCC(O)CC#N + O: ΔH -273.2 kJ/mol
  broken: C-H in C#CCCCC#N 425.9, O-O in OO 209.5
  formed: C-O in C#CCC(O)CC#N 412.2, H-O in O 496.4

CCc1cc[nH]c1 + C -> Cc1cc[nH]c1 + CC: ΔH 10.2 kJ/mol
  broken: C-C in CCc1cc[nH]c1 451.6, C-H in C 438.0
  formed: C-C in Cc1cc[nH]c1 456.6, C-H in CC 422.8

O=COC1CCCCN1 + ClCl -> ClC1CCCCN1 + O=COCl: ΔH 70.6 kJ/mol
  broken: C-O in O=COC1CCCCN1 385.9, Cl-Cl in ClCl 242.0
  formed: C-Cl in ClC1CCCCN1 350.3, O-Cl in O=COCl 207.0